Geometry, calculated (isolated molecules, Å, at the energy minimum):

**O=C(/C=C/[C@@H](O)OC(F)(F)F)C1CC1, C8H9F3O3**

Rotational constants (GHz): 1.493, 0.265, 0.242

23
C8H9F3O3
O 0.438 0.159 2.465
C -0.300 -0.188 1.562
C 0.055 0.043 0.132
C 1.249 0.536 -0.188
C 1.716 0.814 -1.577
O 2.970 0.244 -1.729
O 0.771 0.239 -2.500
C 0.665 0.875 -3.671
F -0.100 0.164 -4.474
F 0.129 2.094 -3.550
F 1.858 1.050 -4.269
C -1.589 -0.868 1.827
C -2.310 -0.482 3.103
C -1.623 -1.795 3.027
H -0.667 -0.215 -0.630
H 1.959 0.772 0.595
H 1.743 1.892 -1.761
H 3.348 0.545 -2.559
H -2.188 -1.134 0.970
H -1.831 0.293 3.681
H -3.387 -0.458 3.060
H -2.220 -2.688 2.932
H -0.687 -1.893 3.553

**N#C/C=C/[C@@H]1C[C@H]1CCl, C7H8ClN**

Rotational constants (GHz): 3.046, 0.536, 0.474

17
C7H8ClN
N 3.812 -1.859 2.042
C 2.744 -1.611 1.668
C 1.422 -1.329 1.204
C 0.992 -0.074 1.027
C -0.336 0.295 0.503
C -1.228 -0.695 -0.188
C -0.537 0.372 -0.991
C -1.345 1.496 -1.547
Cl -0.380 3.003 -1.628
H 0.788 -2.182 1.008
H 1.662 0.745 1.259
H -0.832 1.083 1.055
H -2.292 -0.594 -0.028
H -0.885 -1.710 -0.311
H 0.302 0.055 -1.595
H -2.205 1.710 -0.917
H -1.684 1.293 -2.559

**N#C/C=C\[C@@H]1C[C@@H]1CCl, C7H8ClN**

Rotational constants (GHz): 2.133, 0.758, 0.636

17
C7H8ClN
N -0.385 -3.933 0.482
C -0.059 -3.095 -0.249
C 0.339 -2.062 -1.153
C 0.136 -0.764 -0.885
C -0.503 -0.254 0.330
C -1.416 0.952 0.246
C -0.090 1.074 0.927
C 0.973 1.911 0.292
Cl 2.608 1.274 0.647
H 0.815 -2.376 -2.069
H 0.464 -0.047 -1.627
H -0.785 -1.011 1.049
H -2.312 0.944 0.846
H -1.518 1.416 -0.726
H -0.093 1.100 2.007
H 0.948 2.928 0.673
H 0.878 1.943 -0.789

**FCCBr, C2H4BrF**

Rotational constants (GHz): 12.622, 2.235, 2.014

8
C2H4BrF
F 0.177 0.201 1.736
C -0.043 -0.529 0.586
C -0.155 0.385 -0.601
Br 1.530 1.257 -0.993
H -0.981 -1.073 0.711
H 0.778 -1.235 0.469
H -0.879 1.173 -0.421
H -0.428 -0.179 -1.488

**COc1cc(C2CC2)cc(F)n1, C9H10FNO**

Rotational constants (GHz): 1.651, 0.598, 0.456

22
C9H10FNO
C 0.022 -0.027 4.096
O 0.060 -0.810 2.904
C 0.018 -0.134 1.746
C 0.053 -0.888 0.570
C 0.009 -0.224 -0.645
C 0.043 -0.992 -1.907
C -0.738 -0.513 -3.107
C 0.754 -0.434 -3.117
C -0.066 1.176 -0.632
C -0.091 1.786 0.600
F -0.162 3.119 0.649
N -0.052 1.189 1.773
H 0.056 -0.745 4.908
H -0.891 0.562 4.142
H 0.876 0.645 4.143
H 0.113 -1.964 0.630
H 0.101 -2.063 -1.774
H -1.214 -1.265 -3.718
H -1.296 0.404 -2.991
H 1.299 -1.131 -3.733
H 1.212 0.537 -3.007
H -0.105 1.773 -1.530

**NC(=O)[C@@H](CO)C(=O)NCCO, C6H12N2O4**

Rotational constants (GHz): 1.431, 0.690, 0.553

24
C6H12N2O4
N -2.063 -0.977 1.390
C -0.754 -1.013 1.098
O 0.129 -0.758 1.912
C -0.385 -1.385 -0.339
C -1.500 -1.972 -1.196
O -2.604 -1.095 -1.335
C 0.188 -0.120 -0.981
O -0.432 0.498 -1.837
N 1.392 0.246 -0.498
C 1.864 1.618 -0.580
C 1.978 2.197 0.822
O 0.748 2.179 1.512
H -2.730 -0.966 0.631
H -2.322 -0.647 2.303
H 0.417 -2.119 -0.248
H -1.088 -2.227 -2.174
H -1.878 -2.884 -0.737
H -2.231 -0.296 -1.735
H 1.693 -0.282 0.308
H 2.832 1.662 -1.082
H 1.139 2.174 -1.169
H 2.747 1.655 1.383
H 2.293 3.237 0.754
H 0.569 1.276 1.798